**Tautomers, computed (gas phase, 298.15 K, from a machine-learned potential, ±1.7 kJ/mol)**

tautomer A: tautomer B, ΔH (A to B) (kJ/mol), ΔG (A to B) (kJ/mol), B at equilibrium (%)
- CC(=O)c1ccc(F)s1: C=C(O)c1ccc(F)s1, 57, 59, <1
- CC(=O)c1ccc(N)s1: CC(=O)C1C=CC(=N)S1, 49, 50, <1
- CC(=O)c1ccc(N)s1: CC(=O)C1=CCC(=N)S1, 49, 49, <1
- CC(=O)c1ccc(N)s1: C=C(O)C1C=CC(=N)S1, 94, 97, <1
- CC(=O)c1ccc(N)s1: C=C(O)C1=CCC(=N)S1, 94, 96, <1
- CCc1ccc(C=O)s1: CC=C1C=CC(C=O)S1, 75, 72, <1
- CCc1ccc(C=O)s1: CC=c1ccc(=CO)s1, 77, 74, <1
- CN(C)c1ccc(S)s1: CN(C)C1=CCC(=S)S1, 31, 33, <1
- COc1ccc(O)s1: COC1=CCC(=O)S1, -39, -38, >99
- COc1ccc(S)s1: COC1=CCC(=S)S1, 29, 29, <1
- CSc1ccc(N)s1: CSC1=CCC(=N)S1, 35, 35, <1
- Cc1ccc(C(=O)O)s1: C=C1C=CC(C(=O)O)S1, 88, 90, <1
- Cc1ccc(C(=O)O)s1: C=c1ccc(=C(O)O)s1, 157, 156, <1
- Cc1ccc(C=O)s1: C=C1C=CC(C=O)S1, 88, 88, <1
- Cc1ccc(C=O)s1: C=c1ccc(=CO)s1, 89, 91, <1
- N#Cc1ccc(N)s1: N#CC1=CCC(=N)S1, 48, 47, <1
- N#Cc1ccc(O)s1: N#CC1=CCC(=O)S1, -8, -9, 97
- NC(=O)c1ccc(F)s1: N=C(O)c1ccc(F)s1, 49, 51, <1